Computed bond lengths and angles (gas phase, atoms numbered as in the SMILES, hydrogens last)

C[C@H]1Cc2c[nH]cc2[C@]1(C=O)[P@@](C)CO

{"bond": "C1-C2", "length_angstrom": 1.526}
{"bond": "C2-C3", "length_angstrom": 1.553}
{"bond": "C3-C4", "length_angstrom": 1.497}
{"bond": "C4:C5", "length_angstrom": 1.370}
{"bond": "C5:N6", "length_angstrom": 1.377}
{"bond": "N6:C7", "length_angstrom": 1.375}
{"bond": "C7:C8", "length_angstrom": 1.374}
{"bond": "C8-C9", "length_angstrom": 1.498}
{"bond": "C9-C10", "length_angstrom": 1.490}
{"bond": "C10=O11", "length_angstrom": 1.216}
{"bond": "C9-P12", "length_angstrom": 1.897}
{"bond": "P12-C13", "length_angstrom": 1.841}
{"bond": "P12-C14", "length_angstrom": 1.866}
{"bond": "C14-O15", "length_angstrom": 1.412}
{"bond": "C9-C2", "length_angstrom": 1.573}
{"bond": "C8:C4", "length_angstrom": 1.414}

{"angle": "C1-C2-C3", "value_degrees": 109.8}
{"angle": "C1-C2-C9", "value_degrees": 111.7}
{"angle": "C3-C2-C9", "value_degrees": 104.3}
{"angle": "C2-C3-C4", "value_degrees": 102.4}
{"angle": "C3-C4-C5", "value_degrees": 141.7}
{"angle": "C3-C4-C8", "value_degrees": 110.6}
{"angle": "C5-C4-C8", "value_degrees": 107.8}
{"angle": "C4-C5-N6", "value_degrees": 106.8}
{"angle": "C5-N6-C7", "value_degrees": 110.8}
{"angle": "N6-C7-C8", "value_degrees": 106.3}
{"angle": "C7-C8-C9", "value_degrees": 141.0}
{"angle": "C7-C8-C4", "value_degrees": 108.3}
{"angle": "C9-C8-C4", "value_degrees": 110.6}
{"angle": "C8-C9-C10", "value_degrees": 114.5}

C[C@H]1Cc2ccc3c(c2C1)[C@@H](SC/C=N/O)NCC3

{"bond": "C1-C2", "length_angstrom": 1.517}
{"bond": "C2-C3", "length_angstrom": 1.539}
{"bond": "C3-C4", "length_angstrom": 1.506}
{"bond": "C4:C5", "length_angstrom": 1.388}
{"bond": "C5:C6", "length_angstrom": 1.391}
{"bond": "C6:C7", "length_angstrom": 1.396}
{"bond": "C7:C8", "length_angstrom": 1.400}
{"bond": "C8:C9", "length_angstrom": 1.394}
{"bond": "C9-C10", "length_angstrom": 1.508}
{"bond": "C8-C11", "length_angstrom": 1.504}
{"bond": "C11-S12", "length_angstrom": 1.879}
{"bond": "S12-C13", "length_angstrom": 1.816}
{"bond": "C13-C14", "length_angstrom": 1.486}
{"bond": "C14=N15", "length_angstrom": 1.275}
{"bond": "N15-O16", "length_angstrom": 1.401}
{"bond": "C11-N17", "length_angstrom": 1.428}
{"bond": "N17-C18", "length_angstrom": 1.455}
{"bond": "C18-C19", "length_angstrom": 1.519}
{"bond": "C10-C2", "length_angstrom": 1.539}
{"bond": "C9:C4", "length_angstrom": 1.393}
{"bond": "C19-C7", "length_angstrom": 1.510}

{"angle": "C1-C2-C3", "value_degrees": 114.3}
{"angle": "C1-C2-C10", "value_degrees": 114.2}
{"angle": "C3-C2-C10", "value_degrees": 104.2}
{"angle": "C2-C3-C4", "value_degrees": 103.1}
{"angle": "C3-C4-C5", "value_degrees": 129.5}
{"angle": "C3-C4-C9", "value_degrees": 110.2}
{"angle": "C5-C4-C9", "value_degrees": 120.2}
{"angle": "C4-C5-C6", "value_degrees": 118.9}
{"angle": "C5-C6-C7", "value_degrees": 121.6}
{"angle": "C6-C7-C8", "value_degrees": 119.2}
{"angle": "C6-C7-C19", "value_degrees": 119.8}
{"angle": "C8-C7-C19", "value_degrees": 120.9}
{"angle": "C7-C8-C9", "value_degrees": 119.2}
{"angle": "C7-C8-C11", "value_degrees": 120.2}

C[C@H]1Cc2ccccc2C[C@H]1CC[C@H]1CCCSCC1

{"bond": "C1-C2", "length_angstrom": 1.526}
{"bond": "C2-C3", "length_angstrom": 1.527}
{"bond": "C3-C4", "length_angstrom": 1.509}
{"bond": "C4:C5", "length_angstrom": 1.397}
{"bond": "C5:C6", "length_angstrom": 1.387}
{"bond": "C6:C7", "length_angstrom": 1.392}
{"bond": "C7:C8", "length_angstrom": 1.387}
{"bond": "C8:C9", "length_angstrom": 1.397}
{"bond": "C9-C10", "length_angstrom": 1.509}
{"bond": "C10-C11", "length_angstrom": 1.526}
{"bond": "C11-C12", "length_angstrom": 1.529}
{"bond": "C12-C13", "length_angstrom": 1.527}
{"bond": "C13-C14", "length_angstrom": 1.533}
{"bond": "C14-C15", "length_angstrom": 1.536}
{"bond": "C15-C16", "length_angstrom": 1.533}
{"bond": "C16-C17", "length_angstrom": 1.523}
{"bond": "C17-S18", "length_angstrom": 1.816}
{"bond": "S18-C19", "length_angstrom": 1.810}
{"bond": "C19-C20", "length_angstrom": 1.527}
{"bond": "C11-C2", "length_angstrom": 1.534}
{"bond": "C20-C14", "length_angstrom": 1.531}
{"bond": "C9:C4", "length_angstrom": 1.397}

{"angle": "C1-C2-C3", "value_degrees": 111.2}
{"angle": "C1-C2-C11", "value_degrees": 113.4}
{"angle": "C3-C2-C11", "value_degrees": 108.3}
{"angle": "C2-C3-C4", "value_degrees": 113.1}
{"angle": "C3-C4-C5", "value_degrees": 119.7}
{"angle": "C3-C4-C9", "value_degrees": 121.1}
{"angle": "C5-C4-C9", "value_degrees": 119.2}
{"angle": "C4-C5-C6", "value_degrees": 121.3}
{"angle": "C5-C6-C7", "value_degrees": 119.5}
{"angle": "C6-C7-C8", "value_degrees": 119.5}
{"angle": "C7-C8-C9", "value_degrees": 121.3}
{"angle": "C8-C9-C10", "value_degrees": 119.4}
{"angle": "C8-C9-C4", "value_degrees": 119.2}
{"angle": "C10-C9-C4", "value_degrees": 121.4}

C[C@H]1Cc2ccccc2C[C@@H]1CC[C@@H]1CCCSCC1

{"bond": "C1-C2", "length_angstrom": 1.524}
{"bond": "C2-C3", "length_angstrom": 1.525}
{"bond": "C3-C4", "length_angstrom": 1.506}
{"bond": "C4:C5", "length_angstrom": 1.397}
{"bond": "C5:C6", "length_angstrom": 1.387}
{"bond": "C6:C7", "length_angstrom": 1.393}
{"bond": "C7:C8", "length_angstrom": 1.387}
{"bond": "C8:C9", "length_angstrom": 1.398}
{"bond": "C9-C10", "length_angstrom": 1.508}
{"bond": "C10-C11", "length_angstrom": 1.527}
{"bond": "C11-C12", "length_angstrom": 1.529}
{"bond": "C12-C13", "length_angstrom": 1.528}
{"bond": "C13-C14", "length_angstrom": 1.532}
{"bond": "C14-C15", "length_angstrom": 1.533}
{"bond": "C15-C16", "length_angstrom": 1.532}
{"bond": "C16-C17", "length_angstrom": 1.523}
{"bond": "C17-S18", "length_angstrom": 1.814}
{"bond": "S18-C19", "length_angstrom": 1.808}
{"bond": "C19-C20", "length_angstrom": 1.526}
{"bond": "C11-C2", "length_angstrom": 1.533}
{"bond": "C20-C14", "length_angstrom": 1.528}
{"bond": "C9:C4", "length_angstrom": 1.396}

{"angle": "C1-C2-C3", "value_degrees": 109.4}
{"angle": "C1-C2-C11", "value_degrees": 113.5}
{"angle": "C3-C2-C11", "value_degrees": 109.4}
{"angle": "C2-C3-C4", "value_degrees": 114.0}
{"angle": "C3-C4-C5", "value_degrees": 119.9}
{"angle": "C3-C4-C9", "value_degrees": 120.9}
{"angle": "C5-C4-C9", "value_degrees": 119.2}
{"angle": "C4-C5-C6", "value_degrees": 121.3}
{"angle": "C5-C6-C7", "value_degrees": 119.5}
{"angle": "C6-C7-C8", "value_degrees": 119.5}
{"angle": "C7-C8-C9", "value_degrees": 121.3}
{"angle": "C8-C9-C10", "value_degrees": 119.5}
{"angle": "C8-C9-C4", "value_degrees": 119.2}
{"angle": "C10-C9-C4", "value_degrees": 121.3}